**Bonds broken and formed, calculated (gas phase, 298.15 K, bond dissociation enthalpies in kJ/mol, ±2 kJ/mol)**

N#CCc1cccnc1 + ClCl -> Cl + N#CC(Cl)c1cccnc1: ΔH -94.7 kJ/mol
  broken: H-C in N#CCc1cccnc1 345.9, Cl-Cl in ClCl 242.0
  formed: H-Cl in Cl 431.1, C-Cl in N#CC(Cl)c1cccnc1 251.5

N#Cc1ccccn1 + O -> N#Cc1ncccc1O + [H][H]: ΔH 60.5 kJ/mol
  broken: C-H in N#Cc1ccccn1 479.4, O-H in O 496.4
  formed: C-O in N#Cc1ncccc1O 479.9, H-H in [H][H] 435.4

N#Cc1cccnc1Cc1ccccc1 + O -> N#CO + c1ccc(Cc2ccccn2)cc1: ΔH 93.1 kJ/mol
  broken: C-C in N#Cc1cccnc1Cc1ccccc1 560.6, O-H in O 496.4
  formed: C-O in N#CO 491.9, C-H in c1ccc(Cc2ccccn2)cc1 472.0